Bonds broken and formed (calculated, gas phase, 298.15 K, bond dissociation enthalpies in kJ/mol, ±2 kJ/mol):

CSC(C)CCC#N + C → CSC + CCCCC#N; broken S-C in CSC(C)CCC#N 303.2, C-H in C 438.0; formed S-C in CSC 304.5, C-H in CCCCC#N 414.7; ΔH 741.2 - 719.2 = 22.0 kJ/mol

CSC(C)CCC(N)=O + Br → CBr + CC(S)CCC(N)=O; broken C-S in CSC(C)CCC(N)=O 308.3, Br-H in Br 364.7; formed C-Br in CBr 293.5, S-H in CC(S)CCC(N)=O 365.9; ΔH 673.0 - 659.4 = 13.6 kJ/mol